Heats of reaction (calculated, isolated molecules, 298.15 K, ±0.7 kcal/mol):

reaction: type | heat of reaction (kcal/mol) | ΔG (kcal/mol)
O=C1CC(C2CC2)CCN1[N+](=O)[O-] + [H][H] → CCCC1CCN([N+](=O)[O-])C(=O)C1: opening of the three-membered ring with hydrogen | -35.4 | -27.7
O=C1CC(C2CC2)CCN1[N+](=O)[O-] + ClCl → O=C1CC(Cl)(C2CC2)CCN1[N+](=O)[O-] + Cl: chlorination of a saturated carbon | -31.3 | -30.0
O=C1CC(C2CC2)CCN1[N+](=O)[O-] + ClCl → O=C1C(Cl)C(C2CC2)CCN1[N+](=O)[O-] + Cl: chlorination of a saturated carbon | -26.1 | -25.3
O=C1CC(C2CC2)CCN1[N+](=O)[O-] + [H][H] → CC(C)C1CCN([N+](=O)[O-])C(=O)C1: opening of the three-membered ring with hydrogen | -36.0 | -28.0
Cc1ccc(C(C)C)[nH]1 + ClCl → Cc1ccc(C(C)(C)Cl)[nH]1 + Cl: chlorination of a saturated carbon | -33.6 | -32.5
Cc1ccc(C(C)C)[nH]1 + C → CCC + Cc1ccc(C)[nH]1: exchange of groups with methane | 3.7 | 2.1
Cc1ccc(C(C)C)[nH]1 + O[N+](=O)[O-] → Cc1[nH]c(C(C)C)cc1[N+](=O)[O-] + O: nitration of the aromatic ring with nitric acid | -33.2 | -31.6
Cc1ccc(C(C)C)[nH]1 + ClCl → Cc1ccc(C(C)CCl)[nH]1 + Cl: chlorination of a saturated carbon | -29.8 | -28.9
Cc1ccc(C(C)C)[nH]1 + ClCl → Cc1cc(Cl)c(C(C)C)[nH]1 + Cl: chlorination of the aromatic ring | -28.6 | -28.2
Cc1ccc(C(C)C)[nH]1 + O[N+](=O)[O-] → Cc1cc([N+](=O)[O-])c(C(C)C)[nH]1 + O: nitration of the aromatic ring with nitric acid | -33.3 | -31.3
NC(=O)CC(=O)NCO + C → CCC(=O)NCO + NC=O: exchange of groups with methane | 10.0 | 7.4
NC(=O)CC(=O)NCO + ClCl → NC(=O)CC(=O)NC(O)Cl + Cl: chlorination of a saturated carbon | -32.1 | -31.0
NC(=O)CC(=O)NCO + O → NC(=O)CC(=O)O + NCO: hydrolysis of the C(=O)-N bond | 7.4 | 5.8
NC(=O)CC(=O)NCO + C → CC(=O)NCO + CC(N)=O: exchange of groups with methane | 4.1 | 0.0
NC(=O)CC(=O)NCO → NC(=O)CC(=O)NC=O + [H][H]: loss of hydrogen from the alcohol | 11.0 | 2.3
NC(=O)CC(=O)NCO + O → N + O=C(O)CC(=O)NCO: hydrolysis of the C(=O)-N bond | 2.5 | 2.7
NC(=O)CC(=O)NCO + ClCl → NC(=O)C(Cl)C(=O)NCO + Cl: chlorination of a saturated carbon | -22.4 | -21.8
CC(=O)CC1CSCS1 + ClCl → CC(=O)C(Cl)C1CSCS1 + Cl: chlorination of a saturated carbon | -28.5 | -27.5
CC(=O)CC1CSCS1 + O → CC(O)(O)CC1CSCS1: hydration of the carbonyl group | -4.7 | 7.7
CC(=O)CC1CSCS1 + OO → CC(=O)CC1CSCS1=O + O: oxidation of the sulfur atom with hydrogen peroxide | -51.7 | -50.5
CC(=O)CC1CSCS1 + OO → CC(=O)CC1CS(=O)CS1 + O: oxidation of the sulfur atom with hydrogen peroxide | -52.0 | -50.3
CC(=O)CC1CSCS1 + ClCl → CC(=O)CC1CSC(Cl)S1 + Cl: chlorination of a saturated carbon | -28.0 | -27.2
CC(=O)CC1CSCS1 + NO → CC(CC1CSCS1)=NO + O: oxime formation | -9.4 | -7.8
CC(=O)CC1CSCS1 + C → CC(C)=O + CC1CSCS1: exchange of groups with methane | 3.7 | 1.5
CC(=O)CC1CSCS1 + CN → CN=C(C)CC1CSCS1 + O: imine formation with methylamine | 0.7 | 1.5
CCNC(=O)C(CNC(C)=O)OC(C)=O + C → CC(=O)NCC(C)OC(C)=O + CCNC=O: exchange of groups with methane | 7.8 | 4.1
CCNC(=O)C(CNC(C)=O)OC(C)=O + C → CC(=O)NCCOC(C)=O + CCNC(C)=O: exchange of groups with methane | 5.8 | 1.2
CCNC(=O)C(CNC(C)=O)OC(C)=O + O → CC(=O)O + CCNC(=O)C(CN)OC(C)=O: hydrolysis of the C(=O)-N bond | 6.8 | 4.8
CCNC(=O)C(CNC(C)=O)OC(C)=O + ClCl → CCNC(=O)C(Cl)(CNC(C)=O)OC(C)=O + Cl: chlorination of a saturated carbon | -26.5 | -26.3
CCNC(=O)C(CNC(C)=O)OC(C)=O + ClCl → CC(=O)NCC(OC(C)=O)C(=O)NC(C)Cl + Cl: chlorination of a saturated carbon | -32.0 | -31.6
CCNC(=O)C(CNC(C)=O)OC(C)=O + O → CC(=O)O + CCNC(=O)C(O)CNC(C)=O: hydrolysis of the C(=O)-O bond | -2.4 | -4.2
CCNC(=O)C(CNC(C)=O)OC(C)=O + O → CC(=O)NCC(OC(C)=O)C(=O)O + CCN: hydrolysis of the C(=O)-N bond | 9.6 | 8.1
CC(=O)Oc1coc(C2CC2)n1 + [H][H] → CC(=O)Oc1coc(C(C)C)n1: opening of the three-membered ring with hydrogen | -36.7 | -28.7
CC(=O)Oc1coc(C2CC2)n1 + ClCl → CC(=O)Oc1coc(C2(Cl)CC2)n1 + Cl: chlorination of a saturated carbon | -25.2 | -24.2
CC(=O)Oc1coc(C2CC2)n1 + C → CC + O=COc1coc(C2CC2)n1: exchange of groups with methane | 10.4 | 10.2
CC(=O)Oc1coc(C2CC2)n1 + O[N+](=O)[O-] → CC(=O)Oc1nc(C2CC2)oc1[N+](=O)[O-] + O: nitration of the aromatic ring with nitric acid | -22.2 | -20.6
CC(=O)Oc1coc(C2CC2)n1 + ClCl → CC(=O)Oc1nc(C2CC2)oc1Cl + Cl: chlorination of the aromatic ring | -23.1 | -22.7
CC(=O)Oc1coc(C2CC2)n1 + O → CC(=O)O + Oc1coc(C2CC2)n1: hydrolysis of the C(=O)-O bond | -2.0 | -3.4
CC(=O)Oc1coc(C2CC2)n1 + ClCl → O=C(CCl)Oc1coc(C2CC2)n1 + Cl: chlorination of a saturated carbon | -22.2 | -21.1
CC(=O)Oc1coc(C2CC2)n1 + [H][H] → CCCc1nc(OC(C)=O)co1: opening of the three-membered ring with hydrogen | -35.3 | -27.6
CC(=O)ONCc1ccc(F)cc1 + O[N+](=O)[O-] → CC(=O)ONCc1ccc(F)c([N+](=O)[O-])c1 + O: nitration of the aromatic ring with nitric acid | -24.2 | -22.1
CC(=O)ONCc1ccc(F)cc1 + C → CC + O=CONCc1ccc(F)cc1: exchange of groups with methane | 10.7 | 10.3
CC(=O)ONCc1ccc(F)cc1 + ClCl → CC(=O)ONCc1ccc(F)c(Cl)c1 + Cl: chlorination of the aromatic ring | -26.5 | -25.8
CC(=O)ONCc1ccc(F)cc1 + O[N+](=O)[O-] → CC(=O)ONCc1ccc(F)cc1[N+](=O)[O-] + O: nitration of the aromatic ring with nitric acid | -26.8 | -24.8
CC(=O)ONCc1ccc(F)cc1 + C → CNOC(C)=O + Cc1ccc(F)cc1: exchange of groups with methane | 4.5 | 0.8
CC(=O)ONCc1ccc(F)cc1 + ClCl → O=C(CCl)ONCc1ccc(F)cc1 + Cl: chlorination of a saturated carbon | -22.7 | -21.5
CC(=O)ONCc1ccc(F)cc1 + ClCl → CC(=O)ONC(Cl)c1ccc(F)cc1 + Cl: chlorination of a saturated carbon | -31.0 | -30.6
CC(=O)ONCc1ccc(F)cc1 + ClCl → CC(=O)ONCc1ccc(F)cc1Cl + Cl: chlorination of the aromatic ring | -29.5 | -28.6
CCCC(=O)C=CCBr + BrBr → CCCC(=O)C(Br)C(Br)CBr: addition of bromine to the C=C bond | -25.8 | -13.5
CCCC(=O)C=CCBr + Cl → CCCC(=O)C=CCCl + Br: exchange of bromine for chlorine | 2.4 | 2.3
CCCC(=O)C=CCBr + O → CCCC(O)(O)C=CCBr: hydration of the carbonyl group | -3.6 | 8.2
CCCC(=O)C=CCBr + CO → CCCC(O)(C=CCBr)OC: addition of methanol to the carbonyl group | -7.0 | 6.2
CCCC(=O)C=CCBr + Br → CCCC(=O)CC(Br)CBr: addition of hydrogen bromide to the C=C bond | -16.8 | -5.3
CCCC(=O)C=CCBr + NO → CCCC(C=CCBr)=NO + O: oxime formation | -12.6 | -10.7
CCCC(=O)C=CCBr + C=CC=C → CCCC(=O)C1CC=CCC1CBr: Diels-Alder reaction with 1,3-butadiene | -40.5 | -25.0
CCCC(=O)C=CCBr + N → CCCC(=O)C=CCN + Br: exchange of bromine for amino | 4.5 | 5.1
C#CCOc1cccc(C(C)C)c1 + [H][H] → C=CCOc1cccc(C(C)C)c1: hydrogenation of the C#C bond to C=C | -42.6 | -33.8
C#CCOc1cccc(C(C)C)c1 + C → C#CCOc1cccc(CC)c1 + CC: exchange of groups with methane | 4.0 | 2.8
C#CCOc1cccc(C(C)C)c1 + ClCl → C#CCOc1cc(C(C)C)ccc1Cl + Cl: chlorination of the aromatic ring | -27.3 | -26.8
C#CCOc1cccc(C(C)C)c1 + O[N+](=O)[O-] → C#CCOc1ccc([N+](=O)[O-])c(C(C)C)c1 + O: nitration of the aromatic ring with nitric acid | -28.4 | -26.6
C#CCOc1cccc(C(C)C)c1 + ClCl → C#CCOc1cccc(C(C)(C)Cl)c1 + Cl: chlorination of a saturated carbon | -31.4 | -30.1
C#CCOc1cccc(C(C)C)c1 + O[N+](=O)[O-] → C#CCOc1cc(C(C)C)ccc1[N+](=O)[O-] + O: nitration of the aromatic ring with nitric acid | -25.2 | -23.8
C#CCOc1cccc(C(C)C)c1 + ClCl → C#CCOc1cc(Cl)cc(C(C)C)c1 + Cl: chlorination of the aromatic ring | -29.6 | -29.0
C#CCOc1cccc(C(C)C)c1 + ClCl → C#CCOc1cccc(C(C)CCl)c1 + Cl: chlorination of a saturated carbon | -28.9 | -28.3
CS(=O)(=O)c1cc(CN)on1 + ClCl → NCc1cc(S(=O)(=O)CCl)no1 + Cl: chlorination of a saturated carbon | -22.0 | -21.3
CS(=O)(=O)c1cc(CN)on1 + ClCl → CS(=O)(=O)c1cc(C(N)Cl)on1 + Cl: chlorination of a saturated carbon | -30.7 | -29.7
CS(=O)(=O)c1cc(CN)on1 + ClCl → CS(=O)(=O)c1noc(CN)c1Cl + Cl: chlorination of the aromatic ring | -23.0 | -22.4
CS(=O)(=O)c1cc(CN)on1 + O[N+](=O)[O-] → CS(=O)(=O)c1noc(CN)c1[N+](=O)[O-] + O: nitration of the aromatic ring with nitric acid | -20.6 | -18.4
CS(=O)(=O)c1cc(CN)on1 + C → CN + Cc1cc(S(C)(=O)=O)no1: exchange of groups with methane | 2.9 | 0.9
CC(=O)Oc1c[nH]c2ccccc12 + ClCl → O=C(CCl)Oc1c[nH]c2ccccc12 + Cl: chlorination of a saturated carbon | -22.8 | -21.9
CC(=O)Oc1c[nH]c2ccccc12 + O[N+](=O)[O-] → CC(=O)Oc1c([N+](=O)[O-])[nH]c2ccccc12 + O: nitration of the aromatic ring with nitric acid | -28.0 | -26.2
CC(=O)Oc1c[nH]c2ccccc12 + O[N+](=O)[O-] → CC(=O)Oc1c[nH]c2ccc([N+](=O)[O-])cc12 + O: nitration of the aromatic ring with nitric acid | -32.2 | -30.7
CC(=O)Oc1c[nH]c2ccccc12 + O → CC(=O)O + Oc1c[nH]c2ccccc12: hydrolysis of the C(=O)-O bond | 1.4 | -1.0
CC(=O)Oc1c[nH]c2ccccc12 + C → CC + O=COc1c[nH]c2ccccc12: exchange of groups with methane | 9.9 | 9.8
CC(=O)Oc1c[nH]c2ccccc12 + ClCl → CC(=O)Oc1c(Cl)[nH]c2ccccc12 + Cl: chlorination of the aromatic ring | -25.7 | -25.5
CC(=O)Oc1c[nH]c2ccccc12 + ClCl → CC(=O)Oc1c[nH]c2cccc(Cl)c12 + Cl: chlorination of the aromatic ring | -28.3 | -27.7